A relaxed molecule, calculated positions (Å). Atoms in the order of the SMILES, hydrogens last

## N=C(CB(O)O)OCBr

atom x y z
N1 -1.13 0.36 1.64
C2 -0.66 0.46 0.47
C3 0.46 1.29 -0.06
B4 1.75 0.46 -0.46
O5 2.94 1.12 -0.47
O6 1.74 -0.86 -0.81
O7 -1.17 -0.31 -0.54
C8 -2.10 -1.28 -0.18
Br9 -1.20 -2.93 0.36
H10 -0.65 1.00 2.27
H11 0.74 2.06 0.67
H12 0.12 1.81 -0.96
H13 3.66 0.56 -0.74
H14 0.87 -1.26 -0.79
H15 -2.70 -0.97 0.67
H16 -2.68 -1.53 -1.06

Double bond: N1=C2

Angles: N1–C2–C3 131°, N1–C2–O7 120°, C3–C2–O7 109°, C2–C3–B4 114°, C3–B4–O5 117°, C3–B4–O6 124°, O5–B4–O6 118°, C2–O7–C8 117°, O7–C8–Br9 111°